**Electron affinities of radicals, computed (gas phase, 298.15 K, ±0.5 kcal/mol)**

| radical | anion | electron affinity (kcal/mol) |
| --- | --- | --- |
| [CH2]C(=O)Nc1cncnc1 | [CH2-]C(=O)Nc1cncnc1 | 52.3 |
| CC(=O)[N]c1cncnc1 | CC(=O)[N-]c1cncnc1 | 73.3 |